Calculated conformers of CC(=O)Nc1cccc2cc(C(=O)O)[nH]c12 (isolated molecules, atoms numbered as in the SMILES, hydrogens last, from a machine-learned potential, ±0.4 kJ/mol)

| conformer | shape | relative energy (kJ/mol) |
| --- | --- | --- |
| 1 | C1-C2-N4-C5 -177°; C2-N4-C5-C6 153°; C10-C11-C12-O13 -180°; C11-C12-O14-H25 -180°; hydrogen bond N15-H···O3 1.92 Å | 0.00 |
| 2 | C1-C2-N4-C5 -176°; C2-N4-C5-C6 154°; C10-C11-C12-O13 0°; C11-C12-O14-H25 179°; hydrogen bond N15-H···O3 1.89 Å | 2.34 |
| 3 | C1-C2-N4-C5 180°; C2-N4-C5-C6 20°; C10-C11-C12-O13 -178°; C11-C12-O14-H25 -180° | 15.43 |
| 4 | C1-C2-N4-C5 -176°; C2-N4-C5-C6 153°; C10-C11-C12-O13 -178°; C11-C12-O14-H25 1°; hydrogen bond N15-H···O3 1.91 Å | 18.86 |
| 5 | C1-C2-N4-C5 178°; C2-N4-C5-C6 -27°; C10-C11-C12-O13 -1°; C11-C12-O14-H25 -180° | 21.77 |